Computed vibrations of CC(=O)[C@@H]1CCC[C@@H]1NC(=O)c1ccc(O)cc1, C14H17NO3 (gas phase, harmonic)

Vibrational wavenumbers, cm⁻¹: 18, 25, 34, 58, 69, 75, 118, 148, 161, 185, 221, 235, 281, 301, 342, 360, 362, 397, 413, 430, 476, 497, 534, 585, 602, 617, 647, 659, 683, 708, 778, 807, 828, 830, 839, 858, 879, 912, 916, 936, 966, 969, 988, 989, 1012, 1031, 1046, 1052, 1090, 1124, 1129, 1157, 1191, 1197, 1199, 1209, 1225, 1246, 1274, 1297, 1307, 1319, 1329, 1334, 1334, 1352, 1373, 1380, 1394, 1409, 1465, 1470, 1483, 1494, 1499, 1520, 1539, 1579, 1640, 1663, 1719, 1755, 3040, 3047, 3062, 3066, 3074, 3078, 3107, 3109, 3125, 3134, 3166, 3170, 3176, 3210, 3212, 3618, 3840
Zero-point energy: 764 kJ/mol
Entropy at 298.15 K (vibrations below 60 cm^-1 counted as 60): 558.6 J/(mol K)
Rotational constants (GHz): 0.771, 0.220, 0.195